# Reaction enthalpies from bond strengths, calculated (gas phase, 298.15 K, bond dissociation enthalpies in kJ/mol, from a machine-learned potential, ±2 kJ/mol)

COCNCC(N)=O + F -> NC(=O)CNCF + CO; broken C-O in COCNCC(N)=O 348.6, F-H in F 570.3; formed C-F in NC(=O)CNCF 468.5, O-H in CO 438.1; ΔH 918.9 - 906.6 = 12.3 kJ/mol